Relaxed molecules, computed positions (Å). Atoms in the order of the SMILES, hydrogens last

atom x y z
C1 -1.263 3.123 0.766
C2 -2.275 2.074 0.393
O3 -3.242 2.315 -0.294
C4 -2.006 0.663 0.897
C5 -0.987 0.001 0.003
C6 -1.349 -0.404 -1.282
C7 -0.413 -0.971 -2.140
C8 0.904 -1.137 -1.726
C9 1.257 -0.742 -0.440
S10 2.948 -0.900 0.125
C11 2.866 -2.661 0.487
O12 3.034 -0.213 1.435
C13 0.332 -0.167 0.420
H14 -1.340 3.326 1.834
H15 -1.446 4.035 0.207
H16 -0.253 2.758 0.580
H17 -1.631 0.698 1.920
H18 -2.947 0.118 0.874
H19 -2.368 -0.259 -1.615
H20 -0.707 -1.272 -3.135
H21 1.644 -1.557 -2.395
H22 2.101 -2.812 1.245
H23 3.844 -2.951 0.863
H24 2.630 -3.207 -0.424
H25 0.663 0.147 1.403

Bonds of each atom but hydrogen, with their lengths:
C1: C2 1.505, H14 1.090, H15 1.085, H16 1.090
C2: C1 1.505, O3 1.210, C4 1.522
O3: C2 1.210
C4: C2 1.522, C5 1.509, H17 1.090, H18 1.088
C5: C4 1.509, C6 1.395, C13 1.394
C6: C5 1.395, C7 1.391, H19 1.082
C7: C6 1.391, C8 1.390, H20 1.080
C8: C7 1.390, C9 1.391, H21 1.082
C9: C8 1.391, S10 1.790, C13 1.388
S10: C9 1.790, C11 1.800, O12 1.482
C11: S10 1.800, H22 1.087, H23 1.087, H24 1.088
O12: S10 1.482
C13: C5 1.394, C9 1.388, H25 1.084

Double bonds: C2=O3, S10=O12
Aromatic bonds: C5:C6, C5:C13, C6:C7, C7:C8, C8:C9, C9:C13

SMILES: CC(=O)Cc1cccc([S@](C)=O)c1


atom x y z
C1 -2.947 0.285 -1.114
C2 -1.584 -0.274 -0.723
C3 -1.611 -1.793 -0.601
C4 -0.556 0.124 -1.741
O5 -0.116 1.487 -1.745
C6 0.830 0.476 -1.396
C7 1.337 0.470 0.000
C8 0.934 1.434 0.922
C9 1.412 1.407 2.227
C10 2.295 0.407 2.606
Cl11 2.890 0.365 4.232
C12 2.718 -0.558 1.700
C13 2.238 -0.517 0.398
H14 -2.909 1.368 -1.212
H15 -3.274 -0.132 -2.069
H16 -3.697 0.032 -0.364
H17 -1.291 0.154 0.237
H18 -0.643 -2.181 -0.286
H19 -1.867 -2.252 -1.558
H20 -2.358 -2.106 0.128
H21 -0.725 -0.273 -2.740
H22 1.588 0.305 -2.155
H23 0.249 2.206 0.605
H24 1.105 2.153 2.945
H25 3.412 -1.324 2.014
H26 2.568 -1.263 -0.314

Bonds of each atom but hydrogen, with their lengths:
C1: C2 1.524, H14 1.088, H15 1.092, H16 1.090
C2: C1 1.524, C3 1.524, C4 1.501, H17 1.091
C3: C2 1.524, H18 1.089, H19 1.092, H20 1.090
C4: C2 1.501, O5 1.432, C6 1.471, H21 1.088
O5: C4 1.432, C6 1.428
C6: C4 1.471, O5 1.428, C7 1.485, H22 1.086
C7: C6 1.485, C8 1.393, C13 1.394
C8: C7 1.393, C9 1.390, H23 1.080
C9: C8 1.390, C10 1.387, H24 1.080
C10: C9 1.387, Cl11 1.732, C12 1.390
Cl11: C10 1.732
C12: C10 1.390, C13 1.388, H25 1.080
C13: C7 1.394, C12 1.388, H26 1.083

Aromatic bonds: C7:C8, C7:C13, C8:C9, C9:C10, C10:C12, C12:C13

SMILES: CC(C)[C@H]1O[C@H]1c1ccc(Cl)cc1


atom x y z
C1 -2.373 -0.894 0.589
O2 -1.727 0.388 0.582
C3 -2.053 1.189 -0.447
O4 -2.881 0.902 -1.280
Si5 -1.074 2.825 -0.440
O6 0.469 2.630 0.091
C7 1.448 2.065 -0.739
O8 1.050 0.831 -1.271
C9 1.151 -0.277 -0.463
C10 0.980 -1.499 -1.106
C11 1.056 -2.676 -0.374
C12 1.304 -2.639 0.995
C13 1.465 -1.411 1.624
C14 1.383 -0.222 0.906
H15 -1.948 -1.427 1.432
H16 -2.163 -1.419 -0.339
H17 -3.447 -0.775 0.701
H18 -1.087 3.325 -1.824
H19 -1.718 3.755 0.498
H20 2.358 1.958 -0.150
H21 1.622 2.701 -1.606
H22 0.794 -1.507 -2.170
H23 0.927 -3.624 -0.878
H24 1.366 -3.555 1.564
H25 1.644 -1.369 2.690
H26 1.458 0.725 1.417

Bonds of each atom but hydrogen, with their lengths:
C1: O2 1.436, H15 1.084, H16 1.087, H17 1.086
O2: C1 1.436, C3 1.344
C3: O2 1.344, O4 1.209, Si5 1.907
O4: C3 1.209
Si5: C3 1.907, O6 1.643, H18 1.472, H19 1.470
O6: Si5 1.643, C7 1.402
C7: O6 1.402, O8 1.401, H20 1.089, H21 1.089
O8: C7 1.401, C9 1.375
C9: O8 1.375, C10 1.391, C14 1.390
C10: C9 1.391, C11 1.388, H22 1.080
C11: C10 1.388, C12 1.392, H23 1.081
C12: C11 1.392, C13 1.389, H24 1.080
C13: C12 1.389, C14 1.391, H25 1.082
C14: C9 1.390, C13 1.391, H26 1.079

Double bond: C3=O4
Aromatic bonds: C9:C10, C9:C14, C10:C11, C11:C12, C12:C13, C13:C14

SMILES: COC(=O)[SiH2]OCOc1ccccc1


atom x y z
C1 2.617 -0.359 -1.712
C2 1.561 -0.071 -2.475
C3 0.208 -0.688 -2.324
Si4 -0.978 0.484 -1.456
C5 -0.328 0.886 0.250
P6 -0.242 -0.572 1.372
C7 -2.009 -0.683 1.859
C8 0.414 0.244 2.880
H9 3.562 0.145 -1.850
H10 2.556 -1.112 -0.936
H11 1.662 0.694 -3.239
H12 0.270 -1.603 -1.732
H13 -0.211 -0.949 -3.298
H14 -2.316 -0.144 -1.368
H15 -1.110 1.730 -2.243
H16 0.695 1.251 0.113
H17 -0.908 1.691 0.712
H18 -2.115 -1.406 2.666
H19 -2.393 0.283 2.195
H20 -2.607 -1.027 1.016
H21 1.453 0.527 2.718
H22 0.381 -0.453 3.718
H23 -0.161 1.135 3.136

Bonds of each atom but hydrogen, with their lengths:
C1: C2 1.334, H9 1.080, H10 1.083
C2: C1 1.334, C3 1.495, H11 1.086
C3: C2 1.495, Si4 1.880, H12 1.092, H13 1.092
Si4: C3 1.880, C5 1.869, H14 1.481, H15 1.480
C5: Si4 1.869, P6 1.842, H16 1.095, H17 1.094
P6: C5 1.842, C7 1.836, C8 1.836
C7: P6 1.836, H18 1.089, H19 1.092, H20 1.089
C8: P6 1.836, H21 1.089, H22 1.090, H23 1.091

Double bond: C1=C2

SMILES: C=CC[SiH2]CP(C)C


atom x y z
C1 0.764 3.043 -2.226
C2 0.817 2.277 -1.128
C3 2.088 1.917 -0.531
C4 2.313 1.153 0.559
C5 3.744 1.091 1.036
O6 4.670 1.249 0.286
O7 3.920 0.867 2.337
C8 1.253 0.501 1.375
O9 1.312 0.569 2.602
C10 0.172 -0.265 0.724
C11 -0.984 -0.536 1.451
C12 -2.016 -1.284 0.904
C13 -1.879 -1.793 -0.390
O14 -2.816 -2.535 -1.017
C15 -4.005 -2.827 -0.301
C16 -0.714 -1.546 -1.122
C17 0.297 -0.784 -0.572
H18 1.669 3.405 -2.696
H19 -0.178 3.321 -2.673
H20 -0.098 1.928 -0.671
H21 2.973 2.353 -0.985
H22 3.042 0.814 2.764
H23 -1.067 -0.151 2.458
H24 -2.905 -1.469 1.484
H25 -4.535 -1.912 -0.034
H26 -3.789 -3.403 0.598
H27 -4.617 -3.418 -0.973
H28 -0.627 -1.964 -2.113
H29 1.198 -0.602 -1.142

Bonds of each atom but hydrogen, with their lengths:
C1: C2 1.340, H18 1.082, H19 1.079
C2: C1 1.340, C3 1.450, H20 1.081
C3: C2 1.450, C4 1.350, H21 1.086
C4: C3 1.350, C5 1.510, C8 1.488
C5: C4 1.510, O6 1.202, O7 1.332
O6: C5 1.202
O7: C5 1.332, H22 0.978
C8: C4 1.488, O9 1.230, C10 1.476
O9: C8 1.230
C10: C8 1.476, C11 1.392, C17 1.402
C11: C10 1.392, C12 1.387, H23 1.081
C12: C11 1.387, C13 1.397, H24 1.077
C13: C12 1.397, O14 1.350, C16 1.398
O14: C13 1.350, C15 1.418
C15: O14 1.418, H25 1.091, H26 1.089, H27 1.084
C16: C13 1.398, C17 1.380, H28 1.079
C17: C10 1.402, C16 1.380, H29 1.082

Double bonds: C1=C2, C3=C4, C5=O6, C8=O9
Aromatic bonds: C10:C11, C10:C17, C11:C12, C12:C13, C13:C16, C16:C17

SMILES: C=C/C=C(/C(=O)O)C(=O)c1ccc(OC)cc1


atom x y z
C1 -0.425 1.144 2.251
C2 0.870 1.188 1.459
C3 0.687 1.114 -0.057
N4 1.995 1.193 -0.667
O5 -0.147 2.227 -0.387
C6 0.030 -0.190 -0.479
C7 0.792 -1.351 -0.623
C8 0.197 -2.556 -0.977
C9 -1.175 -2.599 -1.184
Cl10 -1.925 -4.095 -1.628
C11 -1.956 -1.462 -1.037
C12 -1.348 -0.263 -0.682
H13 -0.945 0.199 2.104
H14 -1.090 1.951 1.951
H15 -0.219 1.249 3.315
H16 1.402 2.120 1.667
H17 1.526 0.367 1.745
H18 1.932 1.106 -1.674
H19 2.412 2.089 -0.453
H20 -0.285 2.219 -1.338
H21 1.859 -1.306 -0.461
H22 0.787 -3.453 -1.094
H23 -3.023 -1.517 -1.196
H24 -1.950 0.624 -0.553

Bonds of each atom but hydrogen, with their lengths:
C1: C2 1.519, H13 1.089, H14 1.088, H15 1.089
C2: C1 1.519, C3 1.529, H16 1.093, H17 1.089
C3: C2 1.529, N4 1.445, O5 1.429, C6 1.520
N4: C3 1.445, H18 1.013, H19 1.011
O5: C3 1.429, H20 0.961
C6: C3 1.520, C7 1.396, C12 1.395
C7: C6 1.396, C8 1.390, H21 1.080
C8: C7 1.390, C9 1.388, H22 1.080
C9: C8 1.388, Cl10 1.731, C11 1.387
Cl10: C9 1.731
C11: C9 1.387, C12 1.390, H23 1.080
C12: C6 1.395, C11 1.390, H24 1.080

Aromatic bonds: C6:C7, C6:C12, C7:C8, C8:C9, C9:C11, C11:C12

SMILES: CC[C@](N)(O)c1ccc(Cl)cc1